Distorted molecules: calculated positions (Å) and forces (kcal/mol/Å, ±0.2); atoms in the order of the SMILES, hydrogens last

# C=CC[C@](N)(C#N)[Si](C)(C)C

Energy above the relaxed shape: 58.8 kcal/mol

27
positions, forces
C 0.106 -0.573 -3.478 108.0 -19.7 -291.9
C 0.404 -1.246 -2.534 14.9 -92.7 216.7
C -0.343 -0.796 -1.315 -0.3 -12.3 35.3
C 0.583 -0.136 -0.273 -1.4 0.3 1.7
N 1.152 1.082 -0.862 0.1 -0.4 -0.8
C 1.617 -1.100 0.140 -1.4 1.1 -0.2
N 2.429 -1.834 0.521 1.0 -1.0 0.1
Si -0.405 0.373 1.292 0.6 -0.2 0.4
C -1.846 1.417 0.744 0.0 0.5 0.1
C -0.969 -1.177 2.160 -0.4 0.3 -0.2
C 0.758 1.346 2.377 -0.6 0.3 0.4
H 0.846 -1.028 -4.583 -46.8 31.9 61.8
H -0.407 0.144 -3.893 -73.2 87.2 -15.7
H 1.102 -2.066 -2.398 -0.9 4.9 -11.1
H -1.100 -0.063 -1.594 0.7 -1.0 0.8
H -0.843 -1.650 -0.851 -1.6 0.7 2.5
H 1.607 0.862 -1.741 0.5 0.6 0.8
H 1.852 1.481 -0.250 0.1 0.1 -0.2
H -2.589 0.830 0.206 -0.2 -0.2 -0.2
H -2.340 1.863 1.609 0.2 -0.2 -0.3
H -1.506 2.222 0.093 0.0 -0.1 0.1
H -0.123 -1.825 2.392 0.1 -0.2 0.2
H -1.676 -1.745 1.555 0.2 0.0 -0.1
H -1.467 -0.926 3.098 0.1 0.0 0.0
H 1.659 0.774 2.601 0.2 -0.1 0.0
H 0.277 1.592 3.325 0.2 -0.1 -0.3
H 1.052 2.286 1.908 0.1 0.0 -0.1

# N#CCc1ccon1

Energy above the relaxed shape: 18.3 kcal/mol

12
positions, forces
N -2.446 2.017 -0.311 -0.2 -0.2 0.0
C -2.022 0.944 -0.248 0.3 0.4 0.1
C -1.460 -0.406 -0.192 -0.5 -0.4 0.1
C -0.001 -0.392 0.143 0.4 11.7 -9.7
C 1.023 0.465 -0.343 -23.3 22.1 -23.3
C 2.130 -0.006 0.275 32.5 152.8 -117.5
O 1.864 -0.923 0.969 -36.4 -209.2 163.3
N 0.463 -1.286 0.978 27.0 16.1 -7.8
H -1.619 -0.878 -1.162 0.6 -0.1 0.3
H -1.992 -0.993 0.554 -0.5 0.3 -0.2
H 0.934 1.295 -1.018 -2.0 0.0 -0.4
H 3.165 0.287 0.262 2.2 6.5 -5.1

# CC(C)(C)COC(=O)/C=C/CCl

Energy above the relaxed shape: 259.0 kcal/mol

27
positions, forces
C 0.593 1.669 -3.121 -27.3 198.8 227.6
C -0.078 1.106 -1.757 -13.9 30.2 -62.5
C -0.943 2.307 -0.929 136.1 -46.0 3.5
C -1.066 0.239 -2.415 -142.3 -56.5 34.2
C 0.892 0.194 -0.940 -438.3 619.9 486.9
O 0.048 0.014 0.108 40.5 -120.4 71.6
C 0.805 -0.699 1.021 34.1 -48.1 76.6
O 2.070 -0.842 1.030 -111.6 17.5 -18.8
C -0.092 -1.386 2.170 41.8 38.0 -3.6
C 0.610 -2.081 3.168 -109.7 16.8 -62.4
C -0.283 -2.717 4.294 158.6 -26.4 -6.2
Cl -1.863 -2.291 4.376 -70.6 12.0 -2.0
H -0.071 2.272 -3.625 -34.1 9.7 -39.4
H 1.287 2.577 -2.552 -20.6 -55.3 -48.4
H 1.100 0.968 -3.459 106.2 -136.2 -92.0
H -0.039 3.037 -0.732 -44.3 -26.8 12.6
H -1.425 2.771 -1.715 -46.1 17.9 -23.9
H -1.431 1.848 -0.039 3.1 21.4 -23.3
H -0.868 -0.743 -2.843 29.0 6.6 -11.5
H -1.831 -0.219 -1.595 29.4 27.0 -30.0
H -1.824 0.737 -3.129 33.7 -9.3 22.5
H 1.632 1.154 -0.438 -25.7 -62.0 -39.7
H 1.335 -0.135 -1.443 459.7 -425.0 -500.3
H -1.202 -1.021 2.198 52.9 -25.7 2.5
H 1.636 -2.370 2.997 1.8 2.9 8.9
H 0.289 -2.172 5.139 -23.8 -43.1 -7.7
H -0.052 -3.896 4.149 -18.6 62.2 24.8

# COCC=C=C[N+](=O)[O-]

Energy above the relaxed shape: 83.3 kcal/mol

16
positions, forces
C -0.482 1.182 -1.501 17.4 49.5 176.3
O 1.035 1.135 -1.080 -43.0 -8.2 24.6
C 1.217 1.359 0.339 -86.3 147.0 -81.5
C 0.770 0.449 1.256 -13.9 -77.8 85.2
C 0.406 -0.742 0.895 -17.7 -68.8 -28.0
C 0.089 -1.922 0.322 47.3 -4.9 31.6
N -1.321 -2.257 0.148 246.3 -330.7 -87.3
O -2.063 -1.511 0.305 -279.0 257.2 54.4
O -1.535 -3.550 -0.235 18.1 88.8 27.6
H -0.813 2.247 -1.159 15.7 -33.2 -28.4
H -1.174 0.581 -0.719 41.2 10.0 -57.8
H -0.455 1.045 -2.499 -8.1 -20.0 -67.9
H 0.407 2.307 0.667 40.6 -38.1 -24.5
H 2.090 1.887 0.577 41.0 2.0 -3.7
H 0.746 0.736 2.339 3.9 -7.3 -24.8
H 0.778 -2.814 0.187 -23.5 34.5 4.1

# C[S@](=O)C[C@H](C(=O)O)[S@](C)=O

Energy above the relaxed shape: 207.9 kcal/mol

21
positions, forces
C -2.637 -0.447 1.662 -21.5 -64.8 62.0
S -2.105 -0.414 -0.033 -82.1 175.6 30.5
O -1.969 -1.729 -0.365 22.8 -230.3 -71.7
C -0.532 0.220 0.098 74.3 -44.1 102.8
C 0.563 0.096 -0.957 -263.2 -68.4 -26.9
C 0.967 -1.162 -1.386 271.6 25.3 -41.2
O 2.264 -1.191 -1.792 -123.8 9.0 28.5
O 0.414 -2.211 -1.198 -116.9 -144.8 16.8
S 1.465 1.355 -1.078 46.2 280.9 -102.9
C 2.587 1.291 0.170 -240.2 -417.1 23.5
O 0.495 2.883 -0.687 53.1 -113.4 -15.2
H -3.773 -0.929 1.808 70.3 35.2 -21.0
H -2.579 0.542 2.001 -11.8 37.6 14.1
H -1.968 -1.045 2.466 -24.9 22.0 -53.9
H -0.138 -0.366 1.000 -7.0 20.6 -13.2
H -0.567 1.241 0.346 -6.3 38.0 9.8
H -0.326 0.191 -1.807 51.5 18.1 10.7
H -0.597 -2.328 -0.933 39.3 30.3 -4.9
H 3.004 2.021 0.286 201.6 323.1 50.4
H 2.995 0.233 -0.001 16.7 43.8 7.3
H 1.774 1.044 0.984 50.3 23.3 -5.5

# CN(C)/C=C\OP(=O)(O)O

Energy above the relaxed shape: 8.8 kcal/mol

20
positions, forces
C 0.423 -1.200 -2.033 -33.2 -0.8 -24.4
N -0.093 -0.683 -0.794 11.4 -1.5 23.3
C -0.757 -1.720 -0.012 -57.1 24.8 20.1
C -0.876 0.470 -0.953 -12.0 34.8 13.1
C -1.110 1.381 0.027 34.8 -64.6 -0.7
O -0.642 1.140 1.330 -1.2 10.4 -15.9
P 0.895 1.535 1.669 -4.4 -3.6 -67.8
O 1.213 2.938 1.465 0.0 1.2 4.6
O 0.984 1.014 3.097 4.0 -20.4 40.2
O 1.744 0.494 0.846 -21.5 -5.1 -11.7
H 0.951 -0.421 -2.560 4.7 3.1 -3.8
H -0.430 -1.562 -2.674 15.9 5.7 6.7
H 1.064 -2.031 -1.851 12.4 -11.7 4.4
H -1.694 -2.095 -0.579 31.3 8.5 21.9
H -1.079 -1.278 1.012 10.8 -17.7 -42.2
H -0.072 -2.507 0.170 12.1 -19.5 1.7
H -1.288 0.668 -1.936 -0.1 0.5 -0.8
H -1.700 2.222 -0.120 -20.0 31.1 -1.7
H 1.074 1.744 3.695 1.3 10.4 15.4
H 1.171 -0.044 0.176 10.7 14.3 17.7